**Computed bond strengths (isolated molecules, 298.15 K, some bonds left out, ±2 kJ/mol)**

CC(C)N1CCN(O)CC1

bond	radicals formed	bond dissociation enthalpy (kJ/mol)
C-C	[CH3] + C[CH]N1CCN(O)CC1	339.5
C-N	C[CH]C + ON1CC[N]CC1	328.3
N-O	CC(C)N1CC[N]CC1 + [OH]	265.4
C-H	[CH2]C(C)N1CCN(O)CC1 + [H]	423.7
C-H	C[C](C)N1CCN(O)CC1 + [H]	384.9
C-H	CC(C)N1[CH]CN(O)CC1 + [H]	384.5
C-H	CC(C)N1C[CH]N(O)CC1 + [H]	403.6
O-H	CC(C)N1CCN([O])CC1 + [H]	313.0

CC(C)N1CCN(S(C)(=O)=O)CC1

bond	radicals formed	bond dissociation enthalpy (kJ/mol)
C-C	[CH3] + C[CH]N1CCN(S(C)(=O)=O)CC1	342.1
C-N	C[CH]C + CS(=O)(=O)N1CC[N]CC1	335.1
N-S	CC(C)N1CC[N]CC1 + C[S](=O)=O	305.7
C-S	CC(C)N1CCN([S](=O)=O)CC1 + [CH3]	308.1
C-H	[CH2]C(C)N1CCN(S(C)(=O)=O)CC1 + [H]	426.1
C-H	C[C](C)N1CCN(S(C)(=O)=O)CC1 + [H]	394.1
C-H	CC(C)N1[CH]CN(S(C)(=O)=O)CC1 + [H]	387.4
C-H	CC(C)N1C[CH]N(S(C)(=O)=O)CC1 + [H]	400.7
C-H	[CH2]S(=O)(=O)N1CCN(C(C)C)CC1 + [H]	433.1

CC(C)N1CCN(S)CC1

bond	radicals formed	bond dissociation enthalpy (kJ/mol)
C-C	[CH3] + C[CH]N1CCN(S)CC1	340.3
C-N	C[CH]C + SN1CC[N]CC1	331.8
N-S	CC(C)N1CC[N]CC1 + [SH]	265.3
C-H	[CH2]C(C)N1CCN(S)CC1 + [H]	423.8
C-H	C[C](C)N1CCN(S)CC1 + [H]	386.1
C-H	CC(C)N1[CH]CN(S)CC1 + [H]	391.4
C-H	CC(C)N1C[CH]N(S)CC1 + [H]	397.3
S-H	CC(C)N1CCN([S])CC1 + [H]	295.5

CCN1CCN(Br)CC1

bond	radicals formed	bond dissociation enthalpy (kJ/mol)
C-C	[CH3] + [CH2]N1CCN(Br)CC1	343.7
C-N	[CH2]C + BrN1CC[N]CC1	339.1
Br-N	CCN1CC[N]CC1 + [Br]	204.8
C-H	[CH2]CN1CCN(Br)CC1 + [H]	423.1
C-H	C[CH]N1CCN(Br)CC1 + [H]	387.3
C-H	CCN1[CH]CN(Br)CC1 + [H]	388.6